Vibrations, calculated (isolated molecules, harmonic)

**FC(F)(F)c1cnccc1Br, C6H3BrF3N**

Harmonic vibrations (cm^-1): 55, 111, 132, 170, 263, 270, 326, 392, 433, 451, 523, 586, 622, 684, 702, 757, 799, 849, 958, 1005, 1042, 1090, 1131, 1178, 1196, 1234, 1248, 1304, 1362, 1443, 1510, 1601, 1625, 3185, 3210, 3221
Zero-point energy: 219 kJ/mol
Entropy at 298.15 K (vibrations below 60 cm^-1 counted as 60): 405.4 J/(mol K)
Rotational constants (GHz): 0.953, 0.824, 0.479

**C=CCCN(C)/C=C\c1ccccc1, C13H17N**

Harmonic vibrations (cm^-1): 25, 53, 58, 70, 86, 127, 159, 166, 221, 243, 279, 314, 372, 415, 436, 459, 479, 540, 568, 627, 646, 708, 712, 736, 770, 780, 802, 864, 904, 942, 944, 952, 962, 991, 994, 1004, 1016, 1018, 1040, 1048, 1080, 1096, 1120, 1150, 1171, 1196, 1213, 1219, 1246, 1288, 1298, 1322, 1327, 1352, 1360, 1396, 1396, 1450, 1456, 1472, 1482, 1496, 1500, 1511, 1522, 1533, 1620, 1648, 1686, 1690, 2987, 3035, 3056, 3088, 3098, 3121, 3134, 3134, 3144, 3153, 3171, 3174, 3175, 3186, 3193, 3206, 3231
Zero-point energy: 706 kJ/mol
Entropy at 298.15 K (vibrations below 60 cm^-1 counted as 60): 498.1 J/(mol K)
Rotational constants (GHz): 0.944, 0.536, 0.413

**CCO[C@H]1CCO[C@H]([N+](=O)[O-])CC1, C8H15NO4**

Harmonic vibrations (cm^-1): 44, 48, 56, 93, 108, 175, 214, 229, 252, 267, 298, 327, 350, 403, 409, 459, 506, 582, 605, 686, 754, 783, 823, 848, 881, 901, 912, 927, 978, 1037, 1057, 1064, 1079, 1127, 1147, 1159, 1183, 1191, 1196, 1226, 1268, 1294, 1310, 1312, 1324, 1345, 1356, 1375, 1392, 1398, 1406, 1414, 1417, 1420, 1446, 1478, 1492, 1496, 1498, 1509, 1525, 1533, 1618, 2957, 2991, 3027, 3044, 3048, 3050, 3051, 3070, 3099, 3101, 3109, 3124, 3131, 3131, 3138
Zero-point energy: 629 kJ/mol
Entropy at 298.15 K (vibrations below 60 cm^-1 counted as 60): 476.9 J/(mol K)
Rotational constants (GHz): 2.069, 0.360, 0.328

**CCO[C@H]1CCO[C@@H]([N+](=O)[O-])CC1, C8H15NO4**

Harmonic vibrations (cm^-1): 41, 45, 61, 99, 149, 154, 208, 249, 263, 285, 313, 327, 361, 414, 456, 480, 515, 555, 598, 650, 755, 817, 823, 837, 875, 878, 902, 961, 984, 1010, 1021, 1067, 1086, 1112, 1138, 1150, 1164, 1191, 1217, 1234, 1252, 1286, 1306, 1313, 1333, 1355, 1373, 1379, 1383, 1399, 1403, 1408, 1417, 1426, 1447, 1470, 1489, 1492, 1502, 1509, 1528, 1534, 1617, 2984, 2992, 3023, 3050, 3051, 3053, 3062, 3080, 3096, 3104, 3114, 3122, 3131, 3137, 3137
Zero-point energy: 629 kJ/mol
Entropy at 298.15 K (vibrations below 60 cm^-1 counted as 60): 472.0 J/(mol K)
Rotational constants (GHz): 1.525, 0.429, 0.414

**CC(C)(C)C[C@H](Cl)[N+](=O)[O-], C6H12ClNO2**

Harmonic vibrations (cm^-1): 15, 74, 104, 149, 202, 231, 251, 272, 296, 305, 329, 357, 390, 413, 479, 546, 657, 706, 760, 868, 869, 938, 946, 956, 960, 965, 1046, 1069, 1108, 1205, 1232, 1275, 1291, 1302, 1350, 1382, 1394, 1406, 1410, 1437, 1471, 1488, 1494, 1497, 1516, 1520, 1531, 1628, 3026, 3028, 3036, 3052, 3102, 3103, 3106, 3108, 3109, 3114, 3120, 3173
Zero-point energy: 479 kJ/mol
Entropy at 298.15 K (vibrations below 60 cm^-1 counted as 60): 435.9 J/(mol K)
Rotational constants (GHz): 1.569, 0.797, 0.662

**C=C[C@H]1O[C@H]1C(F)F, C5H6F2O**

Harmonic vibrations (cm^-1): 57, 103, 150, 226, 273, 393, 400, 514, 586, 612, 707, 829, 890, 962, 995, 1018, 1044, 1104, 1108, 1134, 1135, 1200, 1274, 1315, 1338, 1384, 1421, 1455, 1518, 1692, 3130, 3140, 3155, 3157, 3173, 3255
Zero-point energy: 274 kJ/mol
Entropy at 298.15 K (vibrations below 60 cm^-1 counted as 60): 366.3 J/(mol K)
Rotational constants (GHz): 3.355, 1.408, 1.283